Computed bonds broken and formed (gas phase, 298.15 K, bond dissociation enthalpies in kcal/mol, machine-learned potential, ±0.5 kcal/mol)

CNC(=O)C(N)SC + O (water) → CSC(N)C(=O)NCO + [H][H] (hydrogen)
Broken: C-H in CNC(=O)C(N)SC 94.3, O-H in O (water) 118.6
Formed: C-O in CSC(N)C(=O)NCO 92.7, H-H in [H][H] (hydrogen) 104.1
ΔH = 212.9 - 196.8 = 16.1 kcal/mol

CNC(=O)C(N)[N+](=O)[O-] + O (water) → NO (hydroxylamine) + CNC(=O)C[N+](=O)[O-]
Broken: N-C in CNC(=O)C(N)[N+](=O)[O-] 85.8, O-H in O (water) 118.6
Formed: N-O in NO (hydroxylamine) 63.6, C-H in CNC(=O)C[N+](=O)[O-] 95.6
ΔH = 204.4 - 159.2 = 45.2 kcal/mol